Computed isomers (gas phase, 298.15 K, machine-learned potential, ±1.3 kJ/mol)

C16H28ClN3O2S2:

isomer: ΔH relative to the lowest isomer listed (kJ/mol)
O/N=C/[C@@H]1[C@@H](S[C@]2(Cl)CCCCS2)CN[C@]2(NO)CCCCC[C@@H]12: 0.0
O/N=C/[C@@H]1[C@H](S[C@@]2(Cl)CCCCS2)CN[C@]2(NO)CCCCC[C@@H]12: 1.2
O/N=C/[C@@H]1[C@@H](S[C@@]2(Cl)CCCCS2)CN[C@@]2(NO)CCCCC[C@H]12: 2.0
O/N=C/[C@@H]1[C@@H](S[C@@]2(Cl)CCCCS2)CN[C@]2(NO)CCCCC[C@H]12: 9.7

C12H9ClFN3O4:

COC(=O)Oc1c(Cl)cc2cnnc(/C(F)=N/O)c2c1C: 0.0
COC(=O)Oc1c(Cl)cc2cnnc(/C(F)=N\O)c2c1C: 3.1

C5H8N2O4:

COC[C@@H]1C(=O)N[C@H]1[N+](=O)[O-]: 0.0
COC[C@@H]1C(=O)N[C@@H]1[N+](=O)[O-]: 1.6